# Bond strengths (computed, gas phase, 298.15 K, ±2 kJ/mol)

## CSc1c[nH]c(C)n1

bond: radicals formed | bond dissociation enthalpy (kJ/mol)
C-S: methyl radical, [CH3] + Cc1nc([S])c[nH]1 | 270
N-H: CSC1=C[N]C(C)=N1 + hydrogen atom, [H] | 351
C-H: [CH2]c1nc(SC)c[nH]1 + hydrogen atom, [H] | 373
C-S: C[S] + Cc1n[c]c[nH]1 | 383
C-H: [CH2]Sc1c[nH]c(C)n1 + hydrogen atom, [H] | 396
C-C: CSc1c[nH][c]n1 + methyl radical, [CH3] | 459
C-H: CSc1[c][nH]c(C)n1 + hydrogen atom, [H] | 506

## CSc1c[nH]c(CN)n1

C-S: methyl radical, [CH3] + NCc1nc([S])c[nH]1 | 269
C-N: [CH2]c1nc(SC)c[nH]1 + amino radical, [NH2] | 311
C-H: CSc1c[nH]c([CH]N)n1 + hydrogen atom, [H] | 353
N-H: CSC1=C[N]C(CN)=N1 + hydrogen atom, [H] | 360
C-S: C[S] + NCc1n[c]c[nH]1 | 382
C-H: [CH2]Sc1c[nH]c(CN)n1 + hydrogen atom, [H] | 396
N-H: CSc1c[nH]c(C[NH])n1 + hydrogen atom, [H] | 418
C-C: CSc1c[nH][c]n1 + [CH2]N | 433
C-H: CSc1[c][nH]c(CN)n1 + hydrogen atom, [H] | 495

## CSc1c[nH]c(CO)n1

C-S: methyl radical, [CH3] + OCc1nc([S])c[nH]1 | 270
C-O: [CH2]c1nc(SC)c[nH]1 + hydroxyl radical, [OH] | 339
N-H: CSC1=C[N]C(CO)=N1 + hydrogen atom, [H] | 351
C-H: CSc1c[nH]c([CH]O)n1 + hydrogen atom, [H] | 354
C-S: C[S] + OCc1n[c]c[nH]1 | 383
C-H: [CH2]Sc1c[nH]c(CO)n1 + hydrogen atom, [H] | 397
O-H: CSc1c[nH]c(C[O])n1 + hydrogen atom, [H] | 439
C-C: CSc1c[nH][c]n1 + [CH2]O | 443
C-H: CSc1[c][nH]c(CO)n1 + hydrogen atom, [H] | 507

## CSc1c[nH]c(Cl)n1

C-S: methyl radical, [CH3] + [S]c1c[nH]c(Cl)n1 | 274
N-H: CSC1=C[N]C(Cl)=N1 + hydrogen atom, [H] | 345
C-S: C[S] + Clc1n[c]c[nH]1 | 384
C-H: [CH2]Sc1c[nH]c(Cl)n1 + hydrogen atom, [H] | 398
C-Cl: CSc1c[nH][c]n1 + chlorine atom, [Cl] | 412
C-H: CSc1[c][nH]c(Cl)n1 + hydrogen atom, [H] | 490

## CSc1c[nH]c(N(C)C)n1

C-S: methyl radical, [CH3] + CN(C)c1nc([S])c[nH]1 | 262
C-N: C[N]c1nc(SC)c[nH]1 + methyl radical, [CH3] | 265
N-H: CSC1=C[N]C(N(C)C)=N1 + hydrogen atom, [H] | 300
C-H: [CH2]N(C)c1nc(SC)c[nH]1 + hydrogen atom, [H] | 382
C-S: C[S] + CN(C)c1n[c]c[nH]1 | 385
C-H: [CH2]Sc1c[nH]c(N(C)C)n1 + hydrogen atom, [H] | 396
C-N: CSc1c[nH][c]n1 + C[N]C | 428
C-H: CSc1[c][nH]c(N(C)C)n1 + hydrogen atom, [H] | 468

## CSc1c[nH]c(OC(C)=O)n1

C-O: CSc1c[nH]c([O])n1 + acetyl radical, C[C]=O | 252
C-S: methyl radical, [CH3] + CC(=O)Oc1nc([S])c[nH]1 | 271
N-H: CSC1=C[N]C(OC(C)=O)=N1 + hydrogen atom, [H] | 354
C-S: C[S] + CC(=O)Oc1n[c]c[nH]1 | 384
C-H: [CH2]Sc1c[nH]c(OC(C)=O)n1 + hydrogen atom, [H] | 397
C-C: CSc1c[nH]c(O[C]=O)n1 + methyl radical, [CH3] | 404
C-H: [CH2]C(=O)Oc1nc(SC)c[nH]1 + hydrogen atom, [H] | 410
C-O: CSc1c[nH][c]n1 + CC([O])=O | 442
C-H: CSc1[c][nH]c(OC(C)=O)n1 + hydrogen atom, [H] | 494